Calculated binding of pairs of molecules (isolated molecules, best geometry found, against the relaxed molecules far apart, ±0.004 eV)

pair: interaction energy (eV), closest contact
[SiH3]CBr with S: -0.131, H···H 2.78 Å
C=C[C@@H]1C[C@@H]1S with Nc1ccccc1: -0.260, H···C 2.69 Å